**Vibrations of COC[C@@H](N)CN(C)C, C6H16N2O, computed (gas phase, harmonic)**

Vibrational wavenumbers, cm⁻¹: 46, 73, 94, 118, 166, 222, 237, 261, 263, 308, 313, 354, 390, 406, 457, 523, 653, 862, 877, 931, 946, 971, 1029, 1068, 1076, 1113, 1129, 1149, 1170, 1183, 1193, 1216, 1222, 1262, 1293, 1311, 1325, 1356, 1398, 1420, 1440, 1446, 1470, 1481, 1494, 1494, 1500, 1506, 1508, 1510, 1519, 1523, 1665, 2907, 2936, 2942, 2984, 2996, 3031, 3036, 3051, 3076, 3085, 3087, 3125, 3131, 3138, 3485, 3564
Zero-point energy: 143.7 kcal/mol
Entropy at 298.15 K (vibrations below 60 cm^-1 counted as 60): 435.7 J/(mol K)
Rotational constants (GHz): 3.164, 0.757, 0.703